**Calculated bond dissociation enthalpy by substituent (gas phase, 298.15 K, ±2 kJ/mol)**

substituent     molecule                   product                             bond dissociation enthalpy (kJ/mol)
trimethylsilyl  C[Si](C)(C)C(O)CCc1ccccc1  C[Si](C)(C)C(O)[CH]Cc1ccccc1 + [H]  404.7
methylthio      CSC(O)CCc1ccccc1           CSC(O)[CH]Cc1ccccc1 + [H]           412.2
ethyl           CCC(O)CCc1ccccc1           CCC(O)[CH]Cc1ccccc1 + [H]           415.9
H               OCCCc1ccccc1               OC[CH]Cc1ccccc1 + [H]               416.3
chloromethyl    OC(CCl)CCc1ccccc1          OC([CH]Cc1ccccc1)CCl + [H]          419.0
cyanomethyl     N#CCC(O)CCc1ccccc1         N#CCC(O)[CH]Cc1ccccc1 + [H]         419.1
methyl          CC(O)CCc1ccccc1            CC(O)[CH]Cc1ccccc1 + [H]            419.2
amino           NC(O)CCc1ccccc1            NC(O)[CH]Cc1ccccc1 + [H]            419.5
hydroxy         OC(O)CCc1ccccc1            OC(O)[CH]Cc1ccccc1 + [H]            419.6
methoxy         COC(O)CCc1ccccc1           COC(O)[CH]Cc1ccccc1 + [H]           420.7
fluoromethyl    OC(CF)CCc1ccccc1           OC([CH]Cc1ccccc1)CF + [H]           421.5

substituent      molecule                        product                                 bond dissociation enthalpy (kJ/mol)
tert-butyl       CC(C)(C)CNC(=O)c1cccc(F)c1      CC(C)(C)CNC(=O)c1[c]c(F)ccc1 + [H]      474.0
dimethylamino    CN(C)CNC(=O)c1cccc(F)c1         CN(C)CNC(=O)c1[c]c(F)ccc1 + [H]         474.3
isopropyl        CC(C)CNC(=O)c1cccc(F)c1         CC(C)CNC(=O)c1[c]c(F)ccc1 + [H]         474.3
hydroxymethyl    O=C(NCCO)c1cccc(F)c1            O=C(NCCO)c1[c]c(F)ccc1 + [H]            474.4
methyl           CCNC(=O)c1cccc(F)c1             CCNC(=O)c1[c]c(F)ccc1 + [H]             474.5
ethyl            CCCNC(=O)c1cccc(F)c1            CCCNC(=O)c1[c]c(F)ccc1 + [H]            474.6
methoxy          COCNC(=O)c1cccc(F)c1            COCNC(=O)c1[c]c(F)ccc1 + [H]            474.7
methylthio       CSCNC(=O)c1cccc(F)c1            CSCNC(=O)c1[c]c(F)ccc1 + [H]            474.9
carbamoyl        NC(=O)CNC(=O)c1cccc(F)c1        NC(=O)CNC(=O)c1[c]c(F)ccc1 + [H]        475.5
ethynyl          C#CCNC(=O)c1cccc(F)c1           C#CCNC(=O)c1[c]c(F)ccc1 + [H]           475.9
cyano            N#CCNC(=O)c1cccc(F)c1           N#CCNC(=O)c1[c]c(F)ccc1 + [H]           476.0
benzyl           O=C(NCCc1ccccc1)c1cccc(F)c1     O=C(NCCc1ccccc1)c1[c]c(F)ccc1 + [H]     476.1
mercapto         O=C(NCS)c1cccc(F)c1             O=C(NCS)c1[c]c(F)ccc1 + [H]             476.3
nitro            O=C(NC[N+](=O)[O-])c1cccc(F)c1  O=C(NC[N+](=O)[O-])c1[c]c(F)ccc1 + [H]  476.6
carboxy          O=C(O)CNC(=O)c1cccc(F)c1        O=C(O)CNC(=O)c1[c]c(F)ccc1 + [H]        476.8
acetoxy          CC(=O)OCNC(=O)c1cccc(F)c1       CC(=O)OCNC(=O)c1[c]c(F)ccc1 + [H]       476.9
formyl           O=CCNC(=O)c1cccc(F)c1           O=CCNC(=O)c1[c]c(F)ccc1 + [H]           477.2
methoxycarbonyl  COC(=O)CNC(=O)c1cccc(F)c1       COC(=O)CNC(=O)c1[c]c(F)ccc1 + [H]       477.2
acetamido        CC(=O)NCNC(=O)c1cccc(F)c1       CC(=O)NCNC(=O)c1[c]c(F)ccc1 + [H]       478.4
chloro           O=C(NCCl)c1cccc(F)c1            O=C(NCCl)c1[c]c(F)ccc1 + [H]            485.8